Enthalpies of homolysis, calculated (gas phase, 298.15 K, ±2 kJ/mol)

CSCC(O)CN(C)C:

bond: radicals formed, enthalpy of homolysis (kJ/mol)
C-S: [CH3] + CN(C)CC(O)C[S], 306
C-S: C[S] + [CH2]C(O)CN(C)C, 309
C-C: [CH2]SC + CN(C)C[CH]O, 326
C-O: CSC[CH]CN(C)C + [OH], 402
C-C: CSC[CH]O + [CH2]N(C)C, 325
C-N: [CH2]C(O)CSC + C[N]C, 338
C-N: C[N]CC(O)CSC + [CH3], 328
C-H: [CH2]SCC(O)CN(C)C + [H], 391
C-H: CS[CH]C(O)CN(C)C + [H], 392
C-H: CSC[C](O)CN(C)C + [H], 378
O-H: CSCC([O])CN(C)C + [H], 438
C-H: CSCC(O)[CH]N(C)C + [H], 389
C-H: [CH2]N(C)CC(O)CSC + [H], 397

CSCC(O)CS:

C-S: [CH3] + OC(C[S])CS, 308
C-S: C[S] + [CH2]C(O)CS, 311
C-C: [CH2]SC + O[CH]CS, 331
C-O: CSC[CH]CS + [OH], 400
C-C: CSC[CH]O + [CH2]S, 334
C-S: [CH2]C(O)CSC + [SH], 318
C-H: [CH2]SCC(O)CS + [H], 394
C-H: CS[CH]C(O)CS + [H], 399
C-H: CSC[C](O)CS + [H], 386
O-H: CSCC([O])CS + [H], 452
C-H: CSCC(O)[CH]S + [H], 395
S-H: CSCC(O)C[S] + [H], 367

CSCC(O)CSC:

C-S: [CH3] + CSCC(O)C[S], 308
C-S: C[S] + [CH2]C(O)CSC, 309
C-C: [CH2]SC + CSC[CH]O, 325
C-O: CSC[CH]CSC + [OH], 397
C-H: [CH2]SCC(O)CSC + [H], 393
C-H: CS[CH]C(O)CSC + [H], 393
C-H: CSC[C](O)CSC + [H], 380
O-H: CSCC([O])CSC + [H], 450

CSCC(O)C[N+](=O)[O-]:

C-S: [CH3] + O=[N+]([O-])CC(O)C[S], 311
C-S: C[S] + [CH2]C(O)C[N+](=O)[O-], 309
C-C: [CH2]SC + O=[N+]([O-])C[CH]O, 327
C-O: CSC[CH]C[N+](=O)[O-] + [OH], 396
C-C: CSC[CH]O + [CH2][N+](=O)[O-], 357
C-H: [CH2]SCC(O)C[N+](=O)[O-] + [H], 396
C-H: CS[CH]C(O)C[N+](=O)[O-] + [H], 393
C-H: CSC[C](O)C[N+](=O)[O-] + [H], 384
O-H: CSCC([O])C[N+](=O)[O-] + [H], 451
C-H: CSCC(O)[CH][N+](=O)[O-] + [H], 413
C-N: [CH2]C(O)CSC + O=[N+][O-], 257